Computed conformers (gas phase, atoms numbered as in the SMILES, hydrogens last, ±0.004 eV)

CC(=O)NC/C=N\CCc1ccccc1

| conformer | shape | ΔE (eV) |
| --- | --- | --- |
| 1 | C1-C2-N4-C5 179°; C2-N4-C5-C6 -99°; N4-C5-C6-N7 -120°; C6-N7-C8-C9 105°; N7-C8-C9-C10 -67° | 0.000 |
| 2 | C1-C2-N4-C5 179°; C2-N4-C5-C6 -86°; N4-C5-C6-N7 -147°; C6-N7-C8-C9 -97°; N7-C8-C9-C10 69° | 0.114 |
| 3 | C1-C2-N4-C5 180°; C2-N4-C5-C6 -92°; N4-C5-C6-N7 -146°; C6-N7-C8-C9 -97°; N7-C8-C9-C10 69° | 0.117 |

C[P@](CC=O)c1ccc(OC(=O)c2cnc(Cl)o2)o1

| conformer | shape | ΔE (eV) |
| --- | --- | --- |
| 1 | C1-P2-C3-C4 -52°; P2-C3-C4-O5 91°; C1-P2-C6-C7 -142°; C8-C9-O10-C11 -112°; C9-O10-C11-O12 2° | 0.000 |
| 2 | C1-P2-C3-C4 -53°; P2-C3-C4-O5 92°; C1-P2-C6-C7 -140°; C8-C9-O10-C11 -2°; C9-O10-C11-O12 1° | 0.005 |
| 3 | C1-P2-C3-C4 78°; P2-C3-C4-O5 -101°; C1-P2-C6-C7 -131°; C8-C9-O10-C11 4°; C9-O10-C11-O12 0° | 0.042 |
| 4 | C1-P2-C3-C4 -166°; P2-C3-C4-O5 -103°; C1-P2-C6-C7 -132°; C8-C9-O10-C11 -2°; C9-O10-C11-O12 0° | 0.066 |
| 5 | C1-P2-C3-C4 -166°; P2-C3-C4-O5 -101°; C1-P2-C6-C7 -132°; C8-C9-O10-C11 -1°; C9-O10-C11-O12 0° | 0.070 |

CC(=O)Nc1ccc(C#N)nn1

| conformer | shape | ΔE (eV) |
| --- | --- | --- |
| 1 | C1-C2-N4-C5 -178°; C2-N4-C5-C6 0° | 0.000 |
| 2 | C1-C2-N4-C5 1°; C2-N4-C5-C6 178° | 0.220 |
| 3 | C1-C2-N4-C5 -3°; C2-N4-C5-C6 25° | 0.266 |
| 4 | C1-C2-N4-C5 1°; C2-N4-C5-C6 0° | 0.268 |

c1ccc2c(c1)CCNC2

| conformer | shape | ΔE (eV) |
| --- | --- | --- |
| 1 | differs in other angles | 0.000 |
| 2 | differs in other angles | 0.001 |